**Bond strengths, calculated (gas phase, 298.15 K, ±0.5 kcal/mol)**

**CSC=CC(C=O)CF**

bond	radicals formed	bond dissociation enthalpy (kcal/mol)
C-F	[CH2]C(C=O)C=CSC + fluorine atom ([F])	112.1
C-H	CSC=[C]C(C=O)CF + hydrogen atom ([H])	109.7
C-H	CS[C]=CC(C=O)CF + hydrogen atom ([H])	103.9
C-H	CSC=CC([CH]F)C=O + hydrogen atom ([H])	100.3
C-H	[CH2]SC=CC(C=O)CF + hydrogen atom ([H])	94.6
C-C	[CH]=CSC + O=C[CH]CF	93.2
C-H	CSC=CC([C]=O)CF + hydrogen atom ([H])	90.2
C-S	C[S] + [CH]=CC(C=O)CF	87.0
C-H	CSC=C[C](C=O)CF + hydrogen atom ([H])	74.7
C-S	methyl radical ([CH3]) + O=CC(C=C[S])CF	67.4
C-C	CSC=C[CH]CF + formyl radical ([CH]=O)	66.3
C-C	CSC=C[CH]C=O + [CH2]F	66.0

**CCc1c(F)ccnc1C(O)Br**

bond	radicals formed	bond dissociation enthalpy (kcal/mol)
C-F	CCc1[c]ccnc1C(O)Br + fluorine atom ([F])	126.3
C-H	CCc1c(F)[c]cnc1C(O)Br + hydrogen atom ([H])	116.4
O-H	CCc1c(F)ccnc1C([O])Br + hydrogen atom ([H])	109.5
C-H	CCc1c(F)c[c]nc1C(O)Br + hydrogen atom ([H])	109.3
C-C	ethyl radical ([CH2]C) + OC(Br)c1[c]c(F)ccn1	107.3
C-H	[CH2]Cc1c(F)ccnc1C(O)Br + hydrogen atom ([H])	101.7
C-C	CCc1[c]nccc1F + O[CH]Br	99.5
C-O	CCc1c(F)ccnc1[CH]Br + hydroxyl radical ([OH])	91.0
C-H	C[CH]c1c(F)ccnc1C(O)Br + hydrogen atom ([H])	90.0
C-H	CCc1c(F)ccnc1[C](O)Br + hydrogen atom ([H])	89.4
C-C	methyl radical ([CH3]) + [CH2]c1c(F)ccnc1C(O)Br	78.8
C-Br	CCc1c(F)ccnc1[CH]O + bromine atom ([Br])	54.3

**NCc1cc2cccc(Br)c2[nH]1**

bond	radicals formed	bond dissociation enthalpy (kcal/mol)
C-H	NCc1[c]c2cccc(Br)c2[nH]1 + hydrogen atom ([H])	119.9
C-H	NCc1cc2cc[c]c(Br)c2[nH]1 + hydrogen atom ([H])	114.2
C-H	NCc1cc2[c]ccc(Br)c2[nH]1 + hydrogen atom ([H])	113.4
C-H	NCc1cc2c[c]cc(Br)c2[nH]1 + hydrogen atom ([H])	113.0
C-C	[CH2]N + Brc1cccc2c[c][nH]c12	105.1
N-H	[NH]Cc1cc2cccc(Br)c2[nH]1 + hydrogen atom ([H])	100.7
N-H	NCC1=Cc2cccc(Br)c2[N]1 + hydrogen atom ([H])	94.9
C-Br	NCc1cc2ccc[c]c2[nH]1 + bromine atom ([Br])	84.4
C-H	N[CH]c1cc2cccc(Br)c2[nH]1 + hydrogen atom ([H])	81.4
C-N	amino radical ([NH2]) + [CH2]c1cc2cccc(Br)c2[nH]1	72.0

**CC(=O)NCNS(=O)(=O)CC(=O)O**

bond	radicals formed	bond dissociation enthalpy (kcal/mol)
O-H	CC(=O)NCNS(=O)(=O)CC([O])=O + hydrogen atom ([H])	112.5
N-H	CC(=O)[N]CNS(=O)(=O)CC(=O)O + hydrogen atom ([H])	111.7
N-H	CC(=O)NC[N]S(=O)(=O)CC(=O)O + hydrogen atom ([H])	110.7
C-O	CC(=O)NCNS(=O)(=O)C[C]=O + hydroxyl radical ([OH])	110.6
C-N	acetyl radical (C[C]=O) + [NH]CNS(=O)(=O)CC(=O)O	101.7
C-H	[CH2]C(=O)NCNS(=O)(=O)CC(=O)O + hydrogen atom ([H])	98.6
C-H	CC(=O)NCNS(=O)(=O)[CH]C(=O)O + hydrogen atom ([H])	98.2
C-H	CC(=O)N[CH]NS(=O)(=O)CC(=O)O + hydrogen atom ([H])	96.4
C-N	CC([NH])=O + [CH2]NS(=O)(=O)CC(=O)O	96.3
C-C	[CH2]S(=O)(=O)NCNC(C)=O + O=[C]O	93.0
C-C	methyl radical ([CH3]) + O=[C]NCNS(=O)(=O)CC(=O)O	91.5
C-N	[CH2]NC(C)=O + [NH]S(=O)(=O)CC(=O)O	91.0
N-S	CC(=O)NC[NH] + O=C(O)C[S](=O)=O	81.1
C-S	CC(=O)NCN[S](=O)=O + [CH2]C(=O)O	69.2

**CCC=CC=CN**

bond	radicals formed	bond dissociation enthalpy (kcal/mol)
C-C	[CH]=CCC + [CH]=CN	118.1
C-H	CC[C]=CC=CN + hydrogen atom ([H])	109.0
C-H	CCC=CC=[C]N + hydrogen atom ([H])	107.2
C-H	CCC=C[C]=CN + hydrogen atom ([H])	104.5
C-N	[CH]=CC=CCC + amino radical ([NH2])	102.7
C-H	[CH2]CC=CC=CN + hydrogen atom ([H])	101.5
C-C	ethyl radical ([CH2]C) + [CH]=CC=CN	100.6
C-H	CCC=[C]C=CN + hydrogen atom ([H])	98.4
N-H	CCC=CC=C[NH] + hydrogen atom ([H])	80.7
C-H	C[CH]C=CC=CN + hydrogen atom ([H])	77.7
C-C	methyl radical ([CH3]) + [CH2]C=CC=CN	68.0

**O=CC(C=CC(=O)O)C(F)(F)F**

bond	radicals formed	bond dissociation enthalpy (kcal/mol)
C-F	O=CC(C=CC(=O)O)[C](F)F + fluorine atom ([F])	126.7
C-H	O=CC(C=[C]C(=O)O)C(F)(F)F + hydrogen atom ([H])	112.4
O-H	[O]C(=O)C=CC(C=O)C(F)(F)F + hydrogen atom ([H])	111.1
C-O	O=[C]C=CC(C=O)C(F)(F)F + hydroxyl radical ([OH])	110.2
C-H	O=CC([C]=CC(=O)O)C(F)(F)F + hydrogen atom ([H])	110.1
C-C	[CH]=CC(C=O)C(F)(F)F + O=[C]O	104.4
C-C	O=C[CH]C(F)(F)F + [CH]=CC(=O)O	96.0
C-H	O=[C]C(C=CC(=O)O)C(F)(F)F + hydrogen atom ([H])	89.5
C-H	O=C[C](C=CC(=O)O)C(F)(F)F + hydrogen atom ([H])	81.4
C-C	O=C[CH]C=CC(=O)O + F[C](F)F	75.6
C-C	formyl radical ([CH]=O) + O=C(O)C=C[CH]C(F)(F)F	65.6

**CN(C)c1nccc(C(=O)O)n1**

bond	radicals formed	bond dissociation enthalpy (kcal/mol)
C-H	CN(C)c1nc[c]c(C(=O)O)n1 + hydrogen atom ([H])	118.2
C-O	CN(C)c1nccc([C]=O)n1 + hydroxyl radical ([OH])	112.7
O-H	CN(C)c1nccc(C([O])=O)n1 + hydrogen atom ([H])	112.4
C-H	CN(C)c1n[c]cc(C(=O)O)n1 + hydrogen atom ([H])	106.6
C-N	C[N]C + O=C(O)c1ccn[c]n1	104.9
C-C	CN(C)c1n[c]ccn1 + O=[C]O	99.9
C-H	[CH2]N(C)c1nccc(C(=O)O)n1 + hydrogen atom ([H])	91.6
C-N	methyl radical ([CH3]) + C[N]c1nccc(C(=O)O)n1	83.3

**O=CCOC=CCc1ccccc1**

bond	radicals formed	bond dissociation enthalpy (kcal/mol)
C-H	O=CCOC=CCc1cc[c]cc1 + hydrogen atom ([H])	112.9
C-H	O=CCOC=CCc1[c]cccc1 + hydrogen atom ([H])	112.6
C-H	O=CCOC=CCc1c[c]ccc1 + hydrogen atom ([H])	112.5
C-H	O=CCOC=[C]Cc1ccccc1 + hydrogen atom ([H])	110.2
C-H	O=CCO[C]=CCc1ccccc1 + hydrogen atom ([H])	109.7
C-O	[O]CC=O + [CH]=CCc1ccccc1	100.5
C-H	O=[C]COC=CCc1ccccc1 + hydrogen atom ([H])	90.5
C-C	[CH]=COCC=O + benzyl radical ([CH2]c1ccccc1)	89.4
C-C	[CH2]C=COCC=O + phenyl radical ([c]1ccccc1)	87.7
C-H	O=C[CH]OC=CCc1ccccc1 + hydrogen atom ([H])	84.7
C-H	O=CCOC=C[CH]c1ccccc1 + hydrogen atom ([H])	82.1
C-C	formyl radical ([CH]=O) + [CH2]OC=CCc1ccccc1	79.6
C-O	[CH2]C=O + [O]C=CCc1ccccc1	52.7